Isomers, calculated (isolated molecules, 298.15 K)

C11H15FN8O2S (±0.3 kcal/mol):

isomer: relative enthalpy (kcal/mol)
CNCN(C(=O)[C@H](CCO)/N=C/c1ncn[nH]1)c1nnsc1F: 0.0
CNCN(C(=O)[C@H](CCO)/N=C\c1ncn[nH]1)c1nnsc1F: 4.7

C11H13NOS (±0.6 kcal/mol):

CS[C@](O)(C#N)Cc1ccc(C)cc1: 8.9
C=CCCC(=S)OCc1ccncc1: 29.8
c1ccc2c(c1)CCS[C@H]1OCN[C@H]21: 12.9
C=C[C@H](N/C=C/c1cccs1)C(C)=O: 32.7
O=C(CC1CC1)Nc1cccc(S)c1: 10.2
N[C@H]1CSC[C@@H](C=O)c2ccccc21: 9.4
O=C(c1ccncc1)[C@H]1CCCCS1: 4.5
O=C1C[C@H](Cc2ccccc2)CN1S: 0.3
C=C[C@H](S/C=C\O)c1ccc(N)cc1: 26.1
C=CO[C@H](/C=C/c1ccncc1)SC: 41.0
CC(=O)Nc1cccc(/C=C/CS)c1: 0.0
C=Cc1ccc(SC)cc1NC(C)=O: 2.3

C12H22O3S (±0.3 kcal/mol):

COC(=O)[C@H]1CCSC[C@]1(CO)C(C)(C)C: 0.0
COC(=O)[C@H]1CCSC[C@@]1(CO)C(C)(C)C: 1.3

C7H9NO4S (±0.6 kcal/mol):

NCc1ccc(OS(=O)(=O)O)cc1: 0.0
CS(=O)(=O)[C@H]1CCc2cnoc2O1: 43.8

C12H20BN5O4S (±0.3 kcal/mol):

CS[C@]1(NB(O)O)O[C@H](C)CC[C@H]1NC(=O)Nc1cnccn1: 5.9
CS[C@]1(NB(O)O)O[C@H](C)CC[C@@H]1NC(=O)Nc1cnccn1: 7.6
CS[C@]1(NB(O)O)O[C@@H](C)CC[C@H]1NC(=O)Nc1cnccn1: 0.0
CS[C@]1(NB(O)O)O[C@@H](C)CC[C@@H]1NC(=O)Nc1cnccn1: 5.6

C6H8FN (±0.4 kcal/mol):

C=C(C)[C@H](C#N)CF: 0.6
C#CCC/C(F)=N/C: 26.7
F/C=C\C=N\C1CC1: 26.8
C#CN1CC[C@H](F)C1: 32.3
C#CCCC(=N)CF: 29.7
N#C[C@H]1CC[C@@H]1CF: 2.9
C/C(=C\CF)CC#N: 0.0
N#CC/C=C/CCF: 0.4

C5H6N2O2 (±0.4 kcal/mol):

O=Cc1c[nH]c(CO)n1: 27.0
OCc1cnc(O)cn1: 25.6
Cc1nc(C(=O)O)c[nH]1: 0.0
COc1cnc(O)nc1: 30.8
COc1ncc(O)cn1: 31.9
COc1cnc(O)cn1: 29.2

C9H18N2OS (±0.2 kcal/mol):

CNC[C@H](C)[C@@H]1CCN(C=O)CS1: 0.0
CNC[C@H](C)[C@H]1CCN(C=O)CS1: 1.2